Conformers of C=CC[C@H]1C[C@@H]1C(F)F, calculated (isolated molecules, atoms numbered as in the SMILES, hydrogens last, ±0.004 eV):

conformer: shape | relative energy (eV)
1: C1-C2-C3-C4 4°; C2-C3-C4-C5 -154°; C5-C6-C7-F8 -154° | 0.000
2: C1-C2-C3-C4 -122°; C2-C3-C4-C5 -154°; C5-C6-C7-F8 86° | 0.006
3: C1-C2-C3-C4 117°; C2-C3-C4-C5 -151°; C5-C6-C7-F8 -34° | 0.011
4: C1-C2-C3-C4 118°; C2-C3-C4-C5 84°; C5-C6-C7-F8 87° | 0.011
5: C1-C2-C3-C4 -4°; C2-C3-C4-C5 83°; C5-C6-C7-F8 -153° | 0.015